Computed bond dissociation enthalpies (isolated molecules, 298.15 K, ±2 kJ/mol)

COCC=CCc1ccccc1:

bond: radicals formed | bond dissociation enthalpy (kJ/mol)
- C-O: [CH3] (methyl radical) + [O]CC=CCc1ccccc1 | 349
- C-O: C[O] (methoxy radical) + [CH2]C=CCc1ccccc1 | 296
- C-C: [CH2]OC + [CH]=CCc1ccccc1 | 409
- C-C: [CH]=CCOC + [CH2]c1ccccc1 (benzyl radical) | 374
- C-C: [CH2]C=CCOC + [c]1ccccc1 (phenyl radical) | 370
- C-H: [CH2]OCC=CCc1ccccc1 + [H] (hydrogen atom) | 403
- C-H: CO[CH]C=CCc1ccccc1 + [H] (hydrogen atom) | 340
- C-H: COC[C]=CCc1ccccc1 + [H] (hydrogen atom) | 459
- C-H: COCC=[C]Cc1ccccc1 + [H] (hydrogen atom) | 454
- C-H: COCC=C[CH]c1ccccc1 + [H] (hydrogen atom) | 342
- C-H: COCC=CCc1[c]cccc1 + [H] (hydrogen atom) | 471
- C-H: COCC=CCc1c[c]ccc1 + [H] (hydrogen atom) | 471
- C-H: COCC=CCc1cc[c]cc1 + [H] (hydrogen atom) | 472

CC(=O)Oc1ccc(C(C)C)o1:

- C-C: [CH3] (methyl radical) + CC(C)c1ccc(O[C]=O)o1 | 399
- C-O: C[C]=O (acetyl radical) + CC(C)c1ccc([O])o1 | 224
- C-O: CC([O])=O + CC(C)c1cc[c]o1 | 443
- C-C: CC(=O)Oc1cc[c]o1 + C[CH]C (isopropyl radical) | 467
- C-C: C[CH]c1ccc(OC(C)=O)o1 + [CH3] (methyl radical) | 308
- C-H: [CH2]C(=O)Oc1ccc(C(C)C)o1 + [H] (hydrogen atom) | 410
- C-H: CC(=O)Oc1[c]cc(C(C)C)o1 + [H] (hydrogen atom) | 506
- C-H: CC(=O)Oc1c[c]c(C(C)C)o1 + [H] (hydrogen atom) | 500
- C-H: C[C](C)c1ccc(OC(C)=O)o1 + [H] (hydrogen atom) | 345
- C-H: [CH2]C(C)c1ccc(OC(C)=O)o1 + [H] (hydrogen atom) | 430